Calculated effects of one substituent (isolated molecules, 298.15 K, ±1.8 kJ/mol)

**Bond dissociation enthalpy**

{"substituent": "difluoromethyl", "molecule": "C=CCCC(=O)OC(=O)CC(F)F", "product": "C=CCCC([O])=O + O=[C]CC(F)F", "bond_dissociation_enthalpy_kj_per_mol": 379.8}
{"substituent": "4-chlorophenyl", "molecule": "C=CCCC(=O)OC(=O)Cc1ccc(Cl)cc1", "product": "C=CCCC([O])=O + O=[C]Cc1ccc(Cl)cc1", "bond_dissociation_enthalpy_kj_per_mol": 382.4}
{"substituent": "H", "molecule": "C=CCCC(=O)OC(C)=O", "product": "C=CCCC([O])=O + C[C]=O", "bond_dissociation_enthalpy_kj_per_mol": 377.1}
{"substituent": "2-hydroxyethyl", "molecule": "C=CCCC(=O)OC(=O)CCCO", "product": "C=CCCC([O])=O + O=[C]CCCO", "bond_dissociation_enthalpy_kj_per_mol": 385.6}
{"substituent": "acetamido", "molecule": "C=CCCC(=O)OC(=O)CNC(C)=O", "product": "C=CCCC([O])=O + CC(=O)NC[C]=O", "bond_dissociation_enthalpy_kj_per_mol": 382.0}
{"substituent": "phenyl", "molecule": "C=CCCC(=O)OC(=O)Cc1ccccc1", "product": "C=CCCC([O])=O + O=[C]Cc1ccccc1", "bond_dissociation_enthalpy_kj_per_mol": 383.5}
{"substituent": "4-cyanophenyl", "molecule": "C=CCCC(=O)OC(=O)Cc1ccc(C#N)cc1", "product": "C=CCCC([O])=O + N#Cc1ccc(C[C]=O)cc1", "bond_dissociation_enthalpy_kj_per_mol": 382.2}

{"substituent": "H", "molecule": "O=C(O)CNBr", "product": "O=C(O)C[N]Br + [H]", "bond_dissociation_enthalpy_kj_per_mol": 387.8}
{"substituent": "4-cyanophenyl", "molecule": "N#Cc1ccc(C(NBr)C(=O)O)cc1", "product": "N#Cc1ccc(C([N]Br)C(=O)O)cc1 + [H]", "bond_dissociation_enthalpy_kj_per_mol": 387.2}
{"substituent": "hydroxymethyl", "molecule": "O=C(O)C(CO)NBr", "product": "O=C(O)C(CO)[N]Br + [H]", "bond_dissociation_enthalpy_kj_per_mol": 390.9}
{"substituent": "difluoromethyl", "molecule": "O=C(O)C(NBr)C(F)F", "product": "O=C(O)C([N]Br)C(F)F + [H]", "bond_dissociation_enthalpy_kj_per_mol": 385.8}
{"substituent": "cyanomethyl", "molecule": "N#CCC(NBr)C(=O)O", "product": "N#CCC([N]Br)C(=O)O + [H]", "bond_dissociation_enthalpy_kj_per_mol": 388.4}
{"substituent": "4-fluorophenyl", "molecule": "O=C(O)C(NBr)c1ccc(F)cc1", "product": "O=C(O)C([N]Br)c1ccc(F)cc1 + [H]", "bond_dissociation_enthalpy_kj_per_mol": 388.1}

**Proton affinity**

{"substituent": "cyano", "molecule": "N#CC(O)CF", "product": "N#CC([OH2+])CF", "proton_affinity_kj_per_mol": 692.3}
{"substituent": "cyclobutyl", "molecule": "OC(CF)C1CCC1", "product": "[OH2+]C(CF)C1CCC1", "proton_affinity_kj_per_mol": 792.2}
{"substituent": "mercapto", "molecule": "OC(S)CF", "product": "[OH2+]C(S)CF", "proton_affinity_kj_per_mol": 759.9}
{"substituent": "methoxymethyl", "molecule": "COCC(O)CF", "product": "COCC([OH2+])CF", "proton_affinity_kj_per_mol": 812.0}
{"substituent": "H", "molecule": "OCCF", "product": "[OH2+]CCF", "proton_affinity_kj_per_mol": 754.4}
{"substituent": "methyl", "molecule": "CC(O)CF", "product": "CC([OH2+])CF", "proton_affinity_kj_per_mol": 775.1}